Calculated isomers (isolated molecules, 298.15 K)

C6H8N4O2 (±0.02 eV)

| isomer | enthalpy above the lowest of these (eV) |
| --- | --- |
| CN(C)c1cnc([N+](=O)[O-])nc1 | 5.105 |
| CN(C)c1cnc([N+](=O)[O-])cn1 | 4.855 |
| CC(=O)Nc1cc(C(N)=O)n[nH]1 | 0.735 |
| CC(=O)Nc1c[nH]c(C(N)=O)n1 | 0.068 |
| CC(=O)Nc1nc(C(N)=O)c[nH]1 | 0.000 |

C12H16FNOSi (±0.011 eV)

| isomer | enthalpy above the lowest of these (eV) |
| --- | --- |
| C[Si](C)(C)[C@@H]1NC(=O)[C@@H]1c1ccc(F)cc1 | 0.014 |
| C[Si](C)(C)[C@@H]1NC(=O)[C@H]1c1ccc(F)cc1 | 0.000 |

C14H15BN2O3 (±0.013 eV)

| isomer | enthalpy above the lowest of these (eV) |
| --- | --- |
| OB(O)[C@@H]1CCc2ccc([C@H](O)c3cnccn3)cc21 | 0.025 |
| OB(O)[C@@H]1CCc2ccc([C@@H](O)c3cnccn3)cc21 | 0.000 |